## Proton affinities, computed (isolated molecules, 298.15 K, from a machine-learned potential, ±1.8 kJ/mol)

### CCN1C(=O)CC(=O)NC1=O

ion formed	atom	proton affinity (kJ/mol)
CCN1C(=O)NC(=O)CC1=[OH+]	O	817
CCN1C(=O)CC(=O)NC1=[OH+]	O	812
CCN1C(=O)CC(=[OH+])NC1=O	O	807

### NCCOC(=O)O

ion formed	atom	proton affinity (kJ/mol)
[NH3+]CCOC(=O)O	N	926

### CC1COC(O)C1

ion formed	atom	proton affinity (kJ/mol)
CC1C[OH+]C(O)C1	O	832